Bond lengths and angles of CCO[C@]1(NN)[C@@](C=O)(C(=O)O)[C@@]1(N(C)C(=O)OC)[N+](=O)[O-], computed (gas phase, atoms numbered as in the SMILES, hydrogens last)

bond: length (Å)
- C1-C2: 1.511
- C2-O3: 1.438
- O3-C4: 1.379
- C4-N5: 1.410
- N5-N6: 1.424
- C4-C7: 1.508
- C7-C8: 1.512
- C8=O9: 1.204
- C7-C10: 1.503
- C10=O11: 1.201
- C10-O12: 1.337
- C7-C13: 1.529
- C13-N14: 1.396
- N14-C15: 1.461
- N14-C16: 1.383
- C16=O17: 1.205
- C16-O18: 1.334
- O18-C19: 1.430
- C13-N20: 1.503
- N20=O21: 1.225
- N20-O22: 1.215
- C13-C4: 1.545
- C1-H23: 1.088
- C1-H24: 1.088
- C1-H25: 1.090
- C2-H26: 1.086
- C2-H27: 1.089
- N5-H28: 1.010
- N6-H29: 1.011
- N6-H30: 1.013
- C8-H31: 1.095
- O12-H32: 0.966
- C15-H33: 1.090
- C15-H34: 1.085
- C15-H35: 1.088
- C19-H36: 1.086
- C19-H37: 1.087
- C19-H38: 1.084

angle: value (degrees)
- C1-C2-O3: 110.0
- C2-O3-C4: 116.5
- O3-C4-N5: 117.0
- O3-C4-C7: 111.4
- O3-C4-C13: 113.8
- N5-C4-C7: 119.3
- N5-C4-C13: 122.6
- C7-C4-C13: 60.1
- C4-N5-N6: 115.2
- C4-C7-C8: 115.4
- C4-C7-C10: 121.6
- C4-C7-C13: 61.1
- C8-C7-C10: 112.1
- C8-C7-C13: 116.7